## Heats of reaction, computed (gas phase, 298.15 K, ±0.8 kcal/mol)

reaction: type | reaction enthalpy (kcal/mol)
- COC(=O)c1cccc(OCCN)c1 + chlorine (ClCl) ⇌ COC(=O)c1cc(OCCN)ccc1Cl + hydrogen chloride (Cl): chlorination of the aromatic ring | -24.2
- COC(=O)c1cccc(OCCN)c1 + methane (C) ⇌ ethylamine (CCN) + COC(=O)c1cccc(OC)c1: exchange of groups with methane | 5.7
- COC(=O)c1cccc(OCN)c1 + water (O) ⇌ methanol (CO) + NCOc1cccc(C(=O)O)c1: hydrolysis of the C(=O)-O bond | 5.0
- COC(=O)c1cccc(OCN)c1 + chlorine (ClCl) ⇌ NCOc1cccc(C(=O)OCCl)c1 + hydrogen chloride (Cl): chlorination of a saturated carbon | -26.8
- COC(=O)c1cccc(OCS(C)(=O)=O)c1 + chlorine (ClCl) ⇌ COC(=O)c1cc(Cl)cc(OCS(C)(=O)=O)c1 + hydrogen chloride (Cl): chlorination of the aromatic ring | -28.4
- COC(=O)c1cccc(OCS(C)(=O)=O)c1 + nitric acid (O[N+](=O)[O-]) ⇌ COC(=O)c1cc(OCS(C)(=O)=O)cc([N+](=O)[O-])c1 + water (O): nitration of the aromatic ring with nitric acid | -28.6
- COC(=O)c1cccc(OCSC)c1 + nitric acid (O[N+](=O)[O-]) ⇌ COC(=O)c1ccc([N+](=O)[O-])c(OCSC)c1 + water (O): nitration of the aromatic ring with nitric acid | -24.9
- COC(=O)c1cccc(OCSC)c1 + methane (C) ⇌ methyl formate (COC=O) + CSCOc1cccc(C)c1: exchange of groups with methane | 10.0
- COC(=O)c1cccc(OC[N+](=O)[O-])c1 + chlorine (ClCl) ⇌ COC(=O)c1ccc(Cl)c(OC[N+](=O)[O-])c1 + hydrogen chloride (Cl): chlorination of the aromatic ring | -26.9
- COC(=O)c1cccc(OC[N+](=O)[O-])c1 + water (O) ⇌ methanol (CO) + O=C(O)c1cccc(OC[N+](=O)[O-])c1: hydrolysis of the C(=O)-O bond | 5.1
- COCOc1cccc(C#N)c1 + chlorine (ClCl) ⇌ COC(Cl)Oc1cccc(C#N)c1 + hydrogen chloride (Cl): chlorination of a saturated carbon | -30.6
- COCOc1cccc(C#N)c1 + water (O) ⇌ COCOc1cccc(C(N)=O)c1: addition of water to the C≡N bond | -17.6
- COCOc1cccc(C(=O)O)c1 + chlorine (ClCl) ⇌ COCOc1cccc(C(=O)O)c1Cl + hydrogen chloride (Cl): chlorination of the aromatic ring | -21.9
- COCOc1cccc(C(=O)O)c1 ⇌ COCOc1ccccc1 + carbon dioxide (O=C=O): loss of carbon dioxide | -4.0
- COCOc1cccc(C(=O)OC)c1 + nitric acid (O[N+](=O)[O-]) ⇌ COCOc1cc(C(=O)OC)cc([N+](=O)[O-])c1 + water (O): nitration of the aromatic ring with nitric acid | -29.7
- COCOc1cccc(C(=O)OC)c1 + nitric acid (O[N+](=O)[O-]) ⇌ COCOc1cc(C(=O)OC)ccc1[N+](=O)[O-] + water (O): nitration of the aromatic ring with nitric acid | -24.5